Bond dissociation enthalpies (computed, gas phase, 298.15 K, ±0.5 kcal/mol)

**BrC1COCCSC1**

{"bond": "C-Br", "radicals_formed": "bromine atom, [Br] + [CH]1COCCSC1", "bond_dissociation_enthalpy_kcal_per_mol": 65.2}
{"bond": "C-H", "radicals_formed": "Br[C]1COCCSC1 + hydrogen atom, [H]", "bond_dissociation_enthalpy_kcal_per_mol": 92.4}
{"bond": "C-H", "radicals_formed": "BrC1[CH]OCCSC1 + hydrogen atom, [H]", "bond_dissociation_enthalpy_kcal_per_mol": 91.1}
{"bond": "C-H", "radicals_formed": "BrC1CO[CH]CSC1 + hydrogen atom, [H]", "bond_dissociation_enthalpy_kcal_per_mol": 90.5}
{"bond": "C-H", "radicals_formed": "BrC1COC[CH]SC1 + hydrogen atom, [H]", "bond_dissociation_enthalpy_kcal_per_mol": 89.4}
{"bond": "C-H", "radicals_formed": "BrC1[CH]SCCOC1 + hydrogen atom, [H]", "bond_dissociation_enthalpy_kcal_per_mol": 88.9}

**NCCC(N)=C=O**

{"bond": "C-N", "radicals_formed": "amino radical, [NH2] + [CH2]CC(N)=C=O", "bond_dissociation_enthalpy_kcal_per_mol": 86.8}
{"bond": "C-C", "radicals_formed": "[CH2]N + [CH2]C(N)=C=O", "bond_dissociation_enthalpy_kcal_per_mol": 60.4}
{"bond": "C-C", "radicals_formed": "[CH2]CN + N[C]=C=O", "bond_dissociation_enthalpy_kcal_per_mol": 76.0}
{"bond": "C-N", "radicals_formed": "NCC[C]=C=O + amino radical, [NH2]", "bond_dissociation_enthalpy_kcal_per_mol": 82.7}
{"bond": "N-H", "radicals_formed": "[NH]CCC(N)=C=O + hydrogen atom, [H]", "bond_dissociation_enthalpy_kcal_per_mol": 100.1}
{"bond": "C-H", "radicals_formed": "N[CH]CC(N)=C=O + hydrogen atom, [H]", "bond_dissociation_enthalpy_kcal_per_mol": 91.9}
{"bond": "C-H", "radicals_formed": "NC[CH]C(N)=C=O + hydrogen atom, [H]", "bond_dissociation_enthalpy_kcal_per_mol": 77.6}
{"bond": "N-H", "radicals_formed": "[NH]C(=C=O)CCN + hydrogen atom, [H]", "bond_dissociation_enthalpy_kcal_per_mol": 80.1}

**OCNc1csnn1**

{"bond": "C-O", "radicals_formed": "hydroxyl radical, [OH] + [CH2]Nc1csnn1", "bond_dissociation_enthalpy_kcal_per_mol": 91.4}
{"bond": "C-N", "radicals_formed": "[CH2]O + [NH]c1csnn1", "bond_dissociation_enthalpy_kcal_per_mol": 76.7}
{"bond": "C-N", "radicals_formed": "[NH]CO + [c]1csnn1", "bond_dissociation_enthalpy_kcal_per_mol": 107.4}
{"bond": "O-H", "radicals_formed": "[O]CNc1csnn1 + hydrogen atom, [H]", "bond_dissociation_enthalpy_kcal_per_mol": 107.8}
{"bond": "C-H", "radicals_formed": "O[CH]Nc1csnn1 + hydrogen atom, [H]", "bond_dissociation_enthalpy_kcal_per_mol": 95.7}
{"bond": "N-H", "radicals_formed": "OC[N]c1csnn1 + hydrogen atom, [H]", "bond_dissociation_enthalpy_kcal_per_mol": 92.3}
{"bond": "C-H", "radicals_formed": "OCNc1[c]snn1 + hydrogen atom, [H]", "bond_dissociation_enthalpy_kcal_per_mol": 119.5}

**C=CCOC(=O)NC**

{"bond": "C-C", "radicals_formed": "vinyl radical, [CH]=C + [CH2]OC(=O)NC", "bond_dissociation_enthalpy_kcal_per_mol": 99.2}
{"bond": "C-O", "radicals_formed": "allyl radical, [CH2]C=C + CNC([O])=O", "bond_dissociation_enthalpy_kcal_per_mol": 73.8}
{"bond": "C-O", "radicals_formed": "C=CC[O] + CN[C]=O", "bond_dissociation_enthalpy_kcal_per_mol": 99.4}
{"bond": "C-N", "radicals_formed": "C=CCO[C]=O + C[NH]", "bond_dissociation_enthalpy_kcal_per_mol": 101.5}
{"bond": "C-N", "radicals_formed": "C=CCOC([NH])=O + methyl radical, [CH3]", "bond_dissociation_enthalpy_kcal_per_mol": 95.1}
{"bond": "C-H", "radicals_formed": "[CH]=CCOC(=O)NC + hydrogen atom, [H]", "bond_dissociation_enthalpy_kcal_per_mol": 111.2}
{"bond": "C-H", "radicals_formed": "C=[C]COC(=O)NC + hydrogen atom, [H]", "bond_dissociation_enthalpy_kcal_per_mol": 109.9}
{"bond": "C-H", "radicals_formed": "C=C[CH]OC(=O)NC + hydrogen atom, [H]", "bond_dissociation_enthalpy_kcal_per_mol": 82.7}
{"bond": "N-H", "radicals_formed": "C=CCOC(=O)[N]C + hydrogen atom, [H]", "bond_dissociation_enthalpy_kcal_per_mol": 107.5}
{"bond": "C-H", "radicals_formed": "[CH2]NC(=O)OCC=C + hydrogen atom, [H]", "bond_dissociation_enthalpy_kcal_per_mol": 94.2}